## Conformers, computed (gas phase, atoms numbered as in the SMILES, hydrogens last, ±0.1 kcal/mol)

### O=C(O)/C=C(\O)CS

conformer: shape | energy above the lowest (kcal/mol)
1: O1-C2-O3-H9 0°; O1-C2-C4-C5 -1°; C4-C5-O6-H11 -1°; C4-C5-C7-S8 110°; C5-C7-S8-H14 60°; hydrogen bond O6-H···O1 1.72 Å | 0.00
2: O1-C2-O3-H9 0°; O1-C2-C4-C5 0°; C4-C5-O6-H11 -1°; C4-C5-C7-S8 106°; C5-C7-S8-H14 -66°; hydrogen bond O6-H···O1 1.73 Å | 0.72
3: O1-C2-O3-H9 0°; O1-C2-C4-C5 0°; C4-C5-O6-H11 0°; C4-C5-C7-S8 0°; C5-C7-S8-H14 179°; hydrogen bond O6-H···O1 1.71 Å | 2.00
4: O1-C2-O3-H9 -180°; O1-C2-C4-C5 1°; C4-C5-O6-H11 1°; C4-C5-C7-S8 -110°; C5-C7-S8-H14 -60°; hydrogen bond O6-H···O1 1.69 Å | 4.54
5: O1-C2-O3-H9 -180°; O1-C2-C4-C5 0°; C4-C5-O6-H11 -1°; C4-C5-C7-S8 107°; C5-C7-S8-H14 -66°; hydrogen bond O6-H···O1 1.70 Å | 5.41

14
O=C(O)/C=C(\O)CS conformer 1, 0.00 kcal/mol
O 1.9235 -0.2487 1.4787
C 1.3065 0.7730 1.2005
O 1.7177 1.9731 1.6347
C 0.1063 0.8178 0.3987
C -0.3993 -0.3298 -0.1140
O 0.1378 -1.5287 0.0914
C -1.6132 -0.3754 -0.9753
S -1.2030 -0.7883 -2.6974
H 2.5216 1.8158 2.1458
H -0.3649 1.7648 0.1996
H 0.9374 -1.3887 0.6487
H -2.3180 -1.1052 -0.5829
H -2.0911 0.5997 -1.0071
H -0.6614 -1.9792 -2.4213

14
O=C(O)/C=C(\O)CS conformer 2, 0.72 kcal/mol
O 2.1659 -1.1988 -0.1348
C 1.8218 -0.0797 -0.4957
O 2.6428 0.7020 -1.2132
C 0.5401 0.5197 -0.2092
C -0.3801 -0.1741 0.5067
O -0.1734 -1.3904 0.9918
C -1.7341 0.3711 0.8067
S -3.0305 -0.4311 -0.1827
H 3.4548 0.1955 -1.3407
H 0.3233 1.5107 -0.5700
H 0.7300 -1.6588 0.7092
H -1.7592 1.4456 0.6538
H -1.9907 0.1522 1.8416
H -2.6109 0.0362 -1.3635

14
O=C(O)/C=C(\O)CS conformer 3, 2.00 kcal/mol
O -1.5799 1.6676 -1.2383
C -0.4738 1.2064 -1.4944
O 0.1774 1.5482 -2.6150
C 0.2471 0.2730 -0.6597
C -0.3059 -0.1438 0.5034
O -1.4973 0.2608 0.9367
C 0.3179 -1.1033 1.4651
S 1.9441 -1.6834 0.9141
H -0.3975 2.1660 -3.0841
H 1.2144 -0.0756 -0.9779
H -1.8474 0.8829 0.2578
H -0.3633 -1.9447 1.5814
H 0.4035 -0.6004 2.4269
H 2.1607 -2.4536 1.9838

14
O=C(O)/C=C(\O)CS conformer 4, 4.54 kcal/mol
O 0.5653 -0.6508 2.3791
C -0.5084 -0.2925 1.9265
O -1.5843 -0.3147 2.7335
C -0.6945 0.1597 0.5593
C 0.3651 0.1831 -0.2871
O 1.5914 -0.1749 0.0683
C 0.2683 0.6094 -1.7109
S 0.4723 -0.7901 -2.8521
H -2.3581 -0.0139 2.2497
H -1.6661 0.4612 0.2005
H 1.5362 -0.4507 1.0164
H 1.0233 1.3643 -1.9194
H -0.7145 1.0233 -1.9188
H 1.7041 -1.1134 -2.4449

### O=C[C@@H]1CCN[C@@H]1Cc1ncc[nH]1

1: O1-C2-C3-C4 27°; N6-C7-C8-C9 68°; C7-C8-C9-N10 143°; hydrogen bond N13-H···N6 2.18 Å | 0.00
2: O1-C2-C3-C4 -147°; N6-C7-C8-C9 176°; C7-C8-C9-N10 -101°; hydrogen bond N13-H···O1 2.00 Å | 0.14
3: O1-C2-C3-C4 -2°; N6-C7-C8-C9 -63°; C7-C8-C9-N10 -136°; hydrogen bond N13-H···N6 2.18 Å | 0.95
4: O1-C2-C3-C4 81°; N6-C7-C8-C9 68°; C7-C8-C9-N10 143°; hydrogen bond N13-H···N6 2.16 Å | 1.21
5: O1-C2-C3-C4 7°; N6-C7-C8-C9 -60°; C7-C8-C9-N10 -134°; hydrogen bond N13-H···N6 2.20 Å | 1.32

### O=C[C@@H]1CCN[C@H]1Cc1ncc[nH]1

1: O1-C2-C3-C4 107°; N6-C7-C8-C9 63°; C7-C8-C9-N10 107° | 0.00
2: O1-C2-C3-C4 23°; N6-C7-C8-C9 -65°; C7-C8-C9-N10 -138°; hydrogen bond N13-H···N6 2.17 Å | 0.27
3: O1-C2-C3-C4 -4°; N6-C7-C8-C9 65°; C7-C8-C9-N10 130°; hydrogen bond N13-H···N6 2.23 Å | 0.44
4: O1-C2-C3-C4 112°; N6-C7-C8-C9 56°; C7-C8-C9-N10 109° | 0.95
5: O1-C2-C3-C4 1°; N6-C7-C8-C9 -66°; C7-C8-C9-N10 -148°; hydrogen bond N13-H···N6 2.16 Å | 1.72

### CSC1(N(CO)S(=O)(=O)c2ccccc2)CCCCC1

1: C1-S2-C3-N4 66°; S2-C3-N4-C5 58°; C3-N4-C5-O6 108°; N4-C5-O6-H26 80°; C3-N4-S7-O8 180°; S2 on C3 axial; N4 on C3 equatorial; hydrogen bond O6-H···O8 2.26 Å | 0.00
2: C1-S2-C3-N4 75°; S2-C3-N4-C5 180°; C3-N4-C5-O6 114°; N4-C5-O6-H26 68°; C3-N4-S7-O8 -54°; S2 on C3 axial; N4 on C3 equatorial; hydrogen bond O6-H···O9 2.22 Å | 4.14
3: C1-S2-C3-N4 -68°; S2-C3-N4-C5 -63°; C3-N4-C5-O6 -110°; N4-C5-O6-H26 -78°; C3-N4-S7-O8 -50°; hydrogen bond O6-H···O9 2.22 Å | 5.01
4: C1-S2-C3-N4 73°; S2-C3-N4-C5 50°; C3-N4-C5-O6 -93°; N4-C5-O6-H26 72°; C3-N4-S7-O8 -167° | 6.11
5: C1-S2-C3-N4 -61°; S2-C3-N4-C5 -56°; C3-N4-C5-O6 118°; N4-C5-O6-H26 68°; C3-N4-S7-O8 -178°; hydrogen bond O6-H···O8 2.15 Å | 6.31

### O=C(Nc1cnn[nH]1)[C@@H]1CCCCC[C@H]1CCO

1: O1-C2-N3-C4 -3°; C2-N3-C4-C5 -176°; O1-C2-C9-C10 -47°; C14-C15-C16-C17 -85°; C15-C16-C17-O18 -66°; hydrogen bond N3-H···O18 1.98 Å; hydrogen bond N8-H···O1 2.06 Å | 0.00
2: O1-C2-N3-C4 -3°; C2-N3-C4-C5 -177°; O1-C2-C9-C10 110°; C14-C15-C16-C17 -85°; C15-C16-C17-O18 -60°; hydrogen bond N8-H···O1 2.10 Å; hydrogen bond O18-H···O1 2.18 Å | 2.97
3: O1-C2-N3-C4 -1°; C2-N3-C4-C5 -178°; O1-C2-C9-C10 109°; C14-C15-C16-C17 -173°; C15-C16-C17-O18 63°; hydrogen bond N8-H···O1 2.11 Å; hydrogen bond O18-H···O1 2.02 Å | 3.25
4: O1-C2-N3-C4 -2°; C2-N3-C4-C5 -179°; O1-C2-C9-C10 82°; C14-C15-C16-C17 -77°; C15-C16-C17-O18 174°; hydrogen bond N8-H···O1 2.08 Å | 3.42
5: O1-C2-N3-C4 2°; C2-N3-C4-C5 179°; O1-C2-C9-C10 78°; C14-C15-C16-C17 -180°; C15-C16-C17-O18 55°; hydrogen bond N8-H···O1 2.07 Å | 4.29

### O=C(OCOc1cc(Cl)ncc1[N+](=O)[O-])c1nnon1

1: O1-C2-O3-C4 -7°; C2-O3-C4-O5 -78°; O3-C4-O5-C6 99°; C4-O5-C6-C7 60°; C11-C12-N13-O14 -139° | 0.00
2: O1-C2-O3-C4 3°; C2-O3-C4-O5 82°; O3-C4-O5-C6 72°; C4-O5-C6-C7 -12°; C11-C12-N13-O14 -40° | 0.16
3: O1-C2-O3-C4 5°; C2-O3-C4-O5 83°; O3-C4-O5-C6 72°; C4-O5-C6-C7 -14°; C11-C12-N13-O14 139° | 0.16
4: O1-C2-O3-C4 11°; C2-O3-C4-O5 82°; O3-C4-O5-C6 68°; C4-O5-C6-C7 60°; C11-C12-N13-O14 42° | 0.54
5: O1-C2-O3-C4 1°; C2-O3-C4-O5 95°; O3-C4-O5-C6 -73°; C4-O5-C6-C7 114°; C11-C12-N13-O14 165° | 1.38